Enthalpies of isomers, computed (gas phase, 298.15 K)

**C8H12O3S (±0.9 kJ/mol)**

| isomer | enthalpy above the lowest of these (kJ/mol) |
| --- | --- |
| C=C[C@@H](CO)S/C=C\CC(=O)O | 0 |
| C=C[C@@H](CO)S/C=C/CC(=O)O | 3 |

**C8H12NO2P (±2 kJ/mol)**

| isomer | enthalpy above the lowest of these (kJ/mol) |
| --- | --- |
| CP(C)C[C@@H](N=O)c1ccco1 | 311 |
| CP(C)COC(=O)c1ccc[nH]1 | 16 |
| CC(=O)Nc1occc1P(C)C | 46 |
| CP(C)[C@@H](O)/C=C/C(=O)CC#N | 134 |
| CC#CCC(=O)O/N=C\P(C)C | 338 |
| COC(=O)c1ccn(P(C)C)c1 | 0 |

**C7H12BNO3 (±0.9 kJ/mol)**

| isomer | enthalpy above the lowest of these (kJ/mol) |
| --- | --- |
| C=C[C@@H](N/C=C\[C@@H]1CO1)B(O)O | 9 |
| C=C[C@@H](N/C=C\[C@H]1CO1)B(O)O | 10 |
| C=C[C@@H](N/C=C/[C@@H]1CO1)B(O)O | 0 |
| C=C[C@@H](N/C=C/[C@H]1CO1)B(O)O | 3 |

**C14H24F3NOS (±1.3 kJ/mol)**

| isomer | enthalpy above the lowest of these (kJ/mol) |
| --- | --- |
| CC(C)(C)[C@@H]1C[C@H](C(F)(F)F)CNC[C@@H]2SC[C@H](O)[C@@H]21 | 0 |
| CC(C)(C)[C@@H]1C[C@@H](C(F)(F)F)CNC[C@@H]2SC[C@@H](O)[C@H]21 | 24 |
| CC(C)(C)[C@@H]1C[C@@H](C(F)(F)F)CNC[C@@H]2SC[C@H](O)[C@H]21 | 26 |
| CC(C)(C)[C@@H]1C[C@@H](C(F)(F)F)CNC[C@H]2SC[C@H](O)[C@@H]12 | 30 |

**C8H12Si (±1.7 kJ/mol)**

| isomer | enthalpy above the lowest of these (kJ/mol) |
| --- | --- |
| Cc1cccc(C[SiH3])c1 | 0 |
| CCc1cccc([SiH3])c1 | 12 |
| C#CC/C=C(/[SiH3])C1CC1 | 337 |
| CC#C[C@@H]1C[C@@H]1/C=C/[SiH3] | 305 |
| C#CC=C=C[Si](C)(C)C | 204 |
| CC#C/C=C\[C@@H]1C[C@H]1[SiH3] | 293 |

**C8H16Cl2N4O (±1 kJ/mol)**

| isomer | enthalpy above the lowest of these (kJ/mol) |
| --- | --- |
| NN[C@@H]1C[C@@H]2[C@@H](Cl)CC[C@]2(Cl)N[C@@H]1NO | 16 |
| NN[C@@H]1C[C@@H]2[C@@H](Cl)CC[C@]2(Cl)N[C@H]1NO | 0 |
| NN[C@@H]1C[C@H]2[C@@H](Cl)CC[C@@]2(Cl)N[C@@H]1NO | 15 |
| NN[C@@H]1C[C@@H]2[C@H](Cl)CC[C@]2(Cl)N[C@@H]1NO | 19 |

**C9H8F3NO (±1 kJ/mol)**

| isomer | enthalpy above the lowest of these (kJ/mol) |
| --- | --- |
| C/[N+]([O-])=C\c1ccc(C(F)(F)F)cc1 | 27 |
| C/[N+]([O-])=C/c1ccc(C(F)(F)F)cc1 | 0 |

**C10H13ClN6O2S2 (±1.3 kJ/mol)**

| isomer | enthalpy above the lowest of these (kJ/mol) |
| --- | --- |
| Cc1nc(Cl)c(NS(=O)(=O)[C@@H]2CSC[C@H]2NN)c(C#N)n1 | 10 |
| Cc1nc(Cl)c(NS(=O)(=O)[C@@H]2CSC[C@@H]2NN)c(C#N)n1 | 0 |